Proton affinities (computed, isolated molecules, 298.15 K, ±0.5 kcal/mol)

**CS(=O)C1NC1CCO**

{"ion_formed": "CS(=O)C1[NH2+]C1CCO", "atom": "N", "proton_affinity_kcal_per_mol": 226.0}
{"ion_formed": "CS(=[OH+])C1NC1CCO", "atom": "O", "proton_affinity_kcal_per_mol": 220.0}
{"ion_formed": "CS(=O)C1NC1CC[OH2+]", "atom": "O", "proton_affinity_kcal_per_mol": 218.7}

**CSC1C=CC=CC1=O**

{"ion_formed": "CSC1C=CC=CC1=[OH+]", "atom": "O", "proton_affinity_kcal_per_mol": 210.7}
{"ion_formed": "C[SH+]C1C=CC=CC1=O", "atom": "S", "proton_affinity_kcal_per_mol": 201.8}